Proton affinities, calculated (isolated molecules, 298.15 K, ±0.5 kcal/mol)

**CC(C)c1csc(C(=O)O)n1**

| ion formed | atom | proton affinity (kcal/mol) |
| --- | --- | --- |
| CC(C)c1csc(C(=O)O)[nH+]1 | N | 217.5 |
| CC(C)c1csc(C(O)=[OH+])n1 | O | 200.6 |
| CC(C)c1csc(C(=O)[OH2+])n1 | O | 180.7 |

**CC(C)c1csc(C(C)C)n1**

| ion formed | atom | proton affinity (kcal/mol) |
| --- | --- | --- |
| CC(C)c1csc(C(C)C)[nH+]1 | N | 227.3 |

**CC(C)c1csc(C(N)=O)n1**

| ion formed | atom | proton affinity (kcal/mol) |
| --- | --- | --- |
| CC(C)c1csc(C(N)=O)[nH+]1 | N | 218.0 |
| CC(C)c1csc(C(N)=[OH+])n1 | O | 211.5 |

**CC(C)c1csc(C=O)n1**

| ion formed | atom | proton affinity (kcal/mol) |
| --- | --- | --- |
| CC(C)c1csc(C=O)[nH+]1 | N | 215.1 |
| CC(C)c1csc(C=[OH+])n1 | O | 200.7 |

**CC(C)c1csc(Cc2ccccc2)n1**

| ion formed | atom | proton affinity (kcal/mol) |
| --- | --- | --- |
| CC(C)c1csc(Cc2ccccc2)[nH+]1 | N | 230.4 |

**CC(C)c1csc(Cl)n1**

| ion formed | atom | proton affinity (kcal/mol) |
| --- | --- | --- |
| CC(C)c1csc(Cl)[nH+]1 | N | 215.8 |